Computed deprotonation enthalpies (gas phase, 298.15 K, machine-learned potential, ±2 kJ/mol)

COCCCCO

{"ion_formed": "COCCCC[O-]", "atom": "O", "deprotonation_enthalpy_kj_per_mol": 1574.3}

C=COC(C#N)C=CCC#N

{"ion_formed": "C=COC(C#N)C=C[CH-]C#N", "atom": "C", "deprotonation_enthalpy_kj_per_mol": 1410.9}
{"ion_formed": "C=CO[C-](C#N)C=CCC#N", "atom": "C", "deprotonation_enthalpy_kj_per_mol": 1428.6}

CN(CC1CO1)C(=O)COC(F)(F)F

{"ion_formed": "CN(CC1CO1)C(=O)[CH-]OC(F)(F)F", "atom": "C", "deprotonation_enthalpy_kj_per_mol": 1502.9}

COC(=O)c1cc(OC(C)=O)cc(N(C)C)c1

{"ion_formed": "[CH2-]C(=O)Oc1cc(C(=O)OC)cc(N(C)C)c1", "atom": "C", "deprotonation_enthalpy_kj_per_mol": 1509.7}

CC(=O)OC(N)C(=O)OCC(=O)O

{"ion_formed": "CC(=O)OC(N)C(=O)OCC(=O)[O-]", "atom": "O", "deprotonation_enthalpy_kj_per_mol": 1379.4}
{"ion_formed": "CC(=O)O[C-](N)C(=O)OCC(=O)O", "atom": "C", "deprotonation_enthalpy_kj_per_mol": 1451.7}
{"ion_formed": "[CH2-]C(=O)OC(N)C(=O)OCC(=O)O", "atom": "C", "deprotonation_enthalpy_kj_per_mol": 1452.8}
{"ion_formed": "CC(=O)OC(N)C(=O)O[CH-]C(=O)O", "atom": "C", "deprotonation_enthalpy_kj_per_mol": 1498.7}

CC=CC(=O)CCO

{"ion_formed": "CC=CC(=O)[CH-]CO", "atom": "C", "deprotonation_enthalpy_kj_per_mol": 1486.6}
{"ion_formed": "CC=CC(=O)CC[O-]", "atom": "O", "deprotonation_enthalpy_kj_per_mol": 1537.3}